Deprotonation enthalpies, calculated (gas phase, 298.15 K, from a machine-learned potential, ±2 kJ/mol):

C#CCCC(CC(C)C)SC:

| ion formed | atom | deprotonation enthalpy (kJ/mol) |
| --- | --- | --- |
| [C-]#CCCC(CC(C)C)SC | C | 1564.2 |

N#CCC(=O)CC(=O)[SiH3]:

| ion formed | atom | deprotonation enthalpy (kJ/mol) |
| --- | --- | --- |
| N#CCC(=O)[CH-]C(=O)[SiH3] | C | 1341.3 |

CSCC(=O)Nc1cccc(C)c1:

| ion formed | atom | deprotonation enthalpy (kJ/mol) |
| --- | --- | --- |
| CSCC(=O)[N-]c1cccc(C)c1 | N | 1451.3 |
| CS[CH-]C(=O)Nc1cccc(C)c1 | C | 1486.5 |